**Electron affinities of radicals, calculated (gas phase, 298.15 K, ±2 kJ/mol)**

radical: anion; electron affinity (kJ/mol)
CCOC(=O)[C](N)Cl: CCOC(=O)[C-](N)Cl; 128
O=C(O)[CH]Cc1cccc(Cl)c1: O=C(O)[CH-]Cc1cccc(Cl)c1; 201
[O]C(=O)CCc1cccc(Cl)c1: O=C([O-])CCc1cccc(Cl)c1; 355